## Calculated conformers (gas phase, atoms numbered as in the SMILES, hydrogens last, ±0.4 kJ/mol)

### N#C/C=C/C=C\C=C\C1CCC1

| conformer | shape | relative energy (kJ/mol) |
| --- | --- | --- |
| 1 | C3-C4-C5-C6 -180°; C5-C6-C7-C8 179°; C7-C8-C9-C10 127° | 0.0 |
| 2 | C3-C4-C5-C6 -179°; C5-C6-C7-C8 179°; C7-C8-C9-C10 131° | 4.3 |
| 3 | C3-C4-C5-C6 180°; C5-C6-C7-C8 -180°; C7-C8-C9-C10 52° | 7.8 |
| 4 | C3-C4-C5-C6 -174°; C5-C6-C7-C8 42°; C7-C8-C9-C10 10° | 14.1 |

### N#C/C=C/C=C\C=C/C=O

| conformer | shape | relative energy (kJ/mol) |
| --- | --- | --- |
| 1 | C3-C4-C5-C6 -180°; C5-C6-C7-C8 -180°; C7-C8-C9-O10 0° | 0.0 |
| 2 | C3-C4-C5-C6 -177°; C5-C6-C7-C8 53°; C7-C8-C9-O10 -175° | 10.9 |
| 3 | C3-C4-C5-C6 39°; C5-C6-C7-C8 -169°; C7-C8-C9-O10 8° | 12.9 |
| 4 | C3-C4-C5-C6 -177°; C5-C6-C7-C8 53°; C7-C8-C9-O10 -14° | 20.3 |
| 5 | C3-C4-C5-C6 39°; C5-C6-C7-C8 57°; C7-C8-C9-O10 -174° | 29.5 |

### N#C/C=C/C=C\C=C\C=O

| conformer | shape | relative energy (kJ/mol) |
| --- | --- | --- |
| 1 | C3-C4-C5-C6 180°; C5-C6-C7-C8 -180°; C7-C8-C9-O10 180° | 0.0 |
| 2 | C3-C4-C5-C6 -180°; C5-C6-C7-C8 180°; C7-C8-C9-O10 -1° | 6.5 |
| 3 | C3-C4-C5-C6 175°; C5-C6-C7-C8 -40°; C7-C8-C9-O10 -180° | 13.8 |
| 4 | C3-C4-C5-C6 174°; C5-C6-C7-C8 -40°; C7-C8-C9-O10 -3° | 20.0 |

### N#C/C=C/C=C/C=C/CC(=O)O

| conformer | shape | relative energy (kJ/mol) |
| --- | --- | --- |
| 1 | C3-C4-C5-C6 -179°; C5-C6-C7-C8 -179°; C7-C8-C9-C10 -129°; C8-C9-C10-O11 -11°; C9-C10-O12-H21 179° | 0.0 |
| 2 | C3-C4-C5-C6 -179°; C5-C6-C7-C8 -178°; C7-C8-C9-C10 135°; C8-C9-C10-O11 15°; C9-C10-O12-H21 -178° | 0.1 |
| 3 | C3-C4-C5-C6 180°; C5-C6-C7-C8 180°; C7-C8-C9-C10 -4°; C8-C9-C10-O11 -23°; C9-C10-O12-H21 177° | 5.7 |
| 4 | C3-C4-C5-C6 -25°; C5-C6-C7-C8 179°; C7-C8-C9-C10 -130°; C8-C9-C10-O11 -13°; C9-C10-O12-H21 178° | 13.5 |
| 5 | C3-C4-C5-C6 -23°; C5-C6-C7-C8 179°; C7-C8-C9-C10 130°; C8-C9-C10-O11 9°; C9-C10-O12-H21 -179° | 13.7 |

### N#C/C=C/C=C/C=C\CC(=O)O

| conformer | shape | relative energy (kJ/mol) |
| --- | --- | --- |
| 1 | C3-C4-C5-C6 -180°; C5-C6-C7-C8 -179°; C7-C8-C9-C10 -149°; C8-C9-C10-O11 -10°; C9-C10-O12-H21 178° | 0.0 |
| 2 | C3-C4-C5-C6 -179°; C5-C6-C7-C8 -180°; C7-C8-C9-C10 142°; C8-C9-C10-O11 11°; C9-C10-O12-H21 -179° | 0.1 |
| 3 | C3-C4-C5-C6 180°; C5-C6-C7-C8 179°; C7-C8-C9-C10 79°; C8-C9-C10-O11 -102°; C9-C10-O12-H21 -177° | 0.6 |
| 4 | C3-C4-C5-C6 -180°; C5-C6-C7-C8 -38°; C7-C8-C9-C10 101°; C8-C9-C10-O11 -103°; C9-C10-O12-H21 -178° | 6.6 |
| 5 | C3-C4-C5-C6 24°; C5-C6-C7-C8 178°; C7-C8-C9-C10 -76°; C8-C9-C10-O11 97°; C9-C10-O12-H21 177° | 11.5 |

### N#C/C=C/C=C/C=C\CCl

| conformer | shape | relative energy (kJ/mol) |
| --- | --- | --- |
| 1 | C3-C4-C5-C6 -180°; C5-C6-C7-C8 -179°; C7-C8-C9-Cl10 -115° | 0.0 |
| 2 | C3-C4-C5-C6 -180°; C5-C6-C7-C8 -39°; C7-C8-C9-Cl10 100° | 8.1 |
| 3 | C3-C4-C5-C6 -178°; C5-C6-C7-C8 41°; C7-C8-C9-Cl10 133° | 12.9 |
| 4 | C3-C4-C5-C6 26°; C5-C6-C7-C8 -179°; C7-C8-C9-Cl10 -111° | 13.4 |
| 5 | C3-C4-C5-C6 29°; C5-C6-C7-C8 38°; C7-C8-C9-Cl10 -100° | 22.0 |